Heats of reaction (calculated, gas phase, 298.15 K, ±0.6 kcal/mol):

reaction	type	ΔH (kcal/mol)	ΔG (kcal/mol)	log10 K
CC(=O)c1cnnn1C + chlorine, ClCl → CC(=O)c1cnnn1CCl + hydrogen chloride, Cl	chlorination of a saturated carbon	-25.3	-24.6	18.1
CC(=O)c1cnnn1C + methylamine, CN → CN=C(C)c1cnnn1C + water, O	imine formation with methylamine	-0.8	0.3	-0.2
CC(=O)c1cnnn1C + nitric acid, O[N+](=O)[O-] → CC(=O)c1c([N+](=O)[O-])nnn1C + water, O	nitration of the aromatic ring with nitric acid	-20.3	-18.6	13.6
CC(=O)c1cnnn1C + methane, C → ethane, CC + Cn1nncc1C=O	exchange of groups with methane	10.4	9.9	-7.2